Conformers (computed, gas phase, atoms numbered as in the SMILES, hydrogens last, machine-learned potential, ±0.004 eV)

C=C/C=C\C=N/c1ccc(OC)cc1:

conformer: shape | energy above the lowest (eV)
1: C1-C2-C3-C4 -179°; C3-C4-C5-N6 -174°; C5-N6-C7-C8 -127°; C9-C10-O11-C12 -180° | 0.000
2: C1-C2-C3-C4 179°; C3-C4-C5-N6 -173°; C5-N6-C7-C8 56°; C9-C10-O11-C12 180° | 0.001
3: C1-C2-C3-C4 180°; C3-C4-C5-N6 180°; C5-N6-C7-C8 91°; C9-C10-O11-C12 178° | 0.019

C=C/C=C\C=N\c1ccc(OC)cc1:

1: C1-C2-C3-C4 180°; C3-C4-C5-N6 -180°; C5-N6-C7-C8 -36°; C9-C10-O11-C12 -180° | 0.000
2: C1-C2-C3-C4 -43°; C3-C4-C5-N6 175°; C5-N6-C7-C8 148°; C9-C10-O11-C12 0° | 0.128
3: C1-C2-C3-C4 42°; C3-C4-C5-N6 -173°; C5-N6-C7-C8 -35°; C9-C10-O11-C12 -180° | 0.130
4: C1-C2-C3-C4 -42°; C3-C4-C5-N6 174°; C5-N6-C7-C8 -38°; C9-C10-O11-C12 0° | 0.130

C=C[C@H]1C=CCC[C@H]1c1ccc(N)cc1:

1: C1-C2-C3-C4 -15°; C7-C8-C9-C10 -153°; C11-C12-N13-H29 27° | 0.000
2: C1-C2-C3-C4 -13°; C7-C8-C9-C10 22°; C11-C12-N13-H29 -27° | 0.002
3: C1-C2-C3-C4 119°; C7-C8-C9-C10 -152°; C11-C12-N13-H29 28° | 0.037
4: C1-C2-C3-C4 119°; C7-C8-C9-C10 82°; C11-C12-N13-H29 28° | 0.073
5: C1-C2-C3-C4 -6°; C7-C8-C9-C10 81°; C11-C12-N13-H29 -156° | 0.095

C=C[C@H]1C=CCC[C@@H]1c1ccc(N)cc1:

1: C1-C2-C3-C4 121°; C7-C8-C9-C10 -61°; C11-C12-N13-H29 -27° | 0.000
2: C1-C2-C3-C4 -14°; C7-C8-C9-C10 -59°; C11-C12-N13-H29 156° | 0.005
3: C1-C2-C3-C4 -15°; C7-C8-C9-C10 79°; C11-C12-N13-H29 -28° | 0.029
4: C1-C2-C3-C4 113°; C7-C8-C9-C10 -98°; C11-C12-N13-H29 27° | 0.050